# Heats of reaction (computed, isolated molecules, 298.15 K, ±0.6 kcal/mol)

reaction: type | reaction enthalpy (kcal/mol) | Gibbs energy of reaction (kcal/mol)
NCC1CCC(CO)C1 + methane, C → CC1CCC(CN)C1 + methanol, CO: exchange of groups with methane | 5.5 | 3.3
NCC1CCC(CO)C1 + chlorine, ClCl → NCC1CCC(CO)C1Cl + hydrogen chloride, Cl: chlorination of a saturated carbon | -32.6 | -32.0
C=Cc1csc(C(C)(C)C)n1 + hydrogen bromide, Br → CC(C)(C)c1nc(CCBr)cs1: addition of hydrogen bromide to the C=C bond | -15.1 | -4.1
C=Cc1csc(C(C)(C)C)n1 + bromine, BrBr → CC(C)(C)c1nc(C(Br)CBr)cs1: addition of bromine to the C=C bond | -26.7 | -15.1
CS(=O)(=O)CN=CCF + methane, C → C=NCS(C)(=O)=O + CCF: exchange of groups with methane | 4.6 | 2.8
CS(=O)(=O)CN=CCF + chlorine, ClCl → CS(=O)(=O)C(Cl)N=CCF + hydrogen chloride, Cl: chlorination of a saturated carbon | -25.5 | -24.9
Cc1c[nH]cc1CN + chlorine, ClCl → Cc1c[nH]cc1C(N)Cl + hydrogen chloride, Cl: chlorination of a saturated carbon | -35.6 | -34.7
Cc1c[nH]cc1CN + chlorine, ClCl → NCc1c[nH]cc1CCl + hydrogen chloride, Cl: chlorination of a saturated carbon | -29.2 | -28.4